Geometry (calculated, gas phase, Å, at the energy minimum)

10
C4H3ClOS
H 1.4696 1.6243 1.7565
S 2.0537 1.0360 0.7053
C 0.1451 0.4978 -1.2356
H -2.0678 -1.5900 -0.3043
C -0.2997 -0.6101 0.6334
C -1.2163 -0.9367 -0.3076
O -0.9483 -0.2720 -1.4625
Cl -0.2271 -1.1839 2.2370
H 0.4912 1.0981 -2.0560
C 0.5995 0.3365 0.0338

Structure: Sc1cocc1Cl

27
C9H10FN5OS
H 1.3922 0.1511 -2.3476
O -0.1115 -1.2511 -2.1118
F -2.1576 0.8928 3.4007
H -1.6994 2.7526 1.6274
C 1.5508 -2.0499 0.2077
N 1.7758 2.5576 0.3308
H -0.8049 0.6611 -2.4662
H 1.8213 -1.5822 -2.4255
N 1.6248 -0.8022 -0.5330
H -2.0404 -1.4537 2.3083
C -1.3627 0.1061 -0.4787
H -1.1758 2.2271 -0.7743
C -1.6716 1.7383 1.2580
N 1.7044 0.4025 1.4886
H 2.2544 -2.0207 1.0348
S 1.8110 1.9721 1.8747
H -1.9982 -0.6468 -2.3665
C 1.2182 -0.8338 -1.9163
H 0.5450 -2.2259 0.5894
C -1.8589 -0.6275 1.6335
C -1.8994 0.6742 2.1047
N 1.6913 1.5748 -0.4999
N -1.6031 -0.9095 0.3573
C -1.3913 1.4374 -0.0690
H 1.8159 -2.8577 -0.4705
C 1.6581 0.3591 0.1657
C -1.0884 -0.2458 -1.9223

Structure: CN(COCc1ccc(F)cn1)c1nnsn1

33
C12H18N2O
H -0.8831 -0.0480 -0.5750
H -0.1153 1.6797 -2.0895
C -1.7783 -2.5608 1.8054
H 0.1194 1.8955 1.6563
H 1.9707 3.3416 0.8851
C -0.0356 -0.8061 1.1086
H 1.3552 0.7357 -2.2744
H 0.2797 -3.1452 -0.6904
H 0.5029 4.2795 1.0900
H -2.8644 -4.3884 1.7812
H 1.7864 0.8737 0.1356
C -1.5270 -5.4807 -0.2732
C 1.6812 2.8342 -1.8243
N -2.1336 -3.8097 1.4062
H 1.6615 4.8520 -1.0495
C -0.4634 -3.1604 0.0886
C -0.7344 -2.1229 1.0106
C 0.1710 2.2002 0.6101
H 1.7240 3.1391 -2.8706
H 2.7132 2.6630 -1.5033
C -1.3443 -4.1935 0.3563
O -2.3713 -6.2837 0.0825
C 0.8958 1.5341 -1.6918
C 1.0699 3.9390 -0.9702
H -0.8463 -5.6986 -1.1105
H -0.5475 -0.1931 1.8619
N 0.0516 -0.1817 -0.2048
C 0.9644 3.4980 0.4846
H 0.0701 4.1731 -1.3484
H -0.8583 2.3671 0.2716
H -2.2808 -2.0674 2.6195
H 0.9887 -0.9481 1.4639
C 0.7780 1.0829 -0.2420

Structure: O=Cc1cc(CNC2CCCCC2)c[nH]1

35
C8H18N4O4S
H 0.6755 1.3942 -0.4933
H -1.5479 0.5571 4.5982
H -2.8158 -0.1739 2.4377
C -0.7585 -0.1438 -0.9714
H 0.5806 -0.4565 -3.4832
H 0.7007 2.3064 -2.6661
H 2.0761 -0.1979 0.7592
C 0.5418 0.6228 -1.2681
H -2.0889 -0.1580 -2.5227
C 1.9070 -0.9197 -0.0536
N 1.6925 -0.2595 -1.3364
H 3.7365 -0.1814 -1.7292
N -1.2385 1.6190 -2.4591
N -1.8179 0.4880 -1.7953
H -2.9894 -1.9578 2.3053
H 0.0999 -0.0507 4.9045
H 3.1070 1.2821 -0.9499
O -1.8345 -1.1353 0.8753
H -1.3745 2.4127 -1.8426
H -0.2609 0.8180 3.3733
H -0.6530 -1.1987 -1.2190
H 2.7810 -1.5635 -0.1284
H -0.1838 0.6526 -4.4575
C -2.3178 -1.1118 2.1989
C 2.8870 0.4976 -1.6898
S -1.0163 -1.4123 3.4285
C -1.1977 -0.0177 0.4660
H 2.7617 0.9511 -2.6697
C 0.1933 1.3432 -2.5835
O -1.0568 0.9501 1.1674
H 1.0573 -1.5415 0.2211
O -1.6409 -2.2117 4.4419
C -0.6469 0.1574 4.1414
N 0.5004 0.5201 -3.7277
O 0.1421 -1.8807 2.7277

Structure: CN(C)[C@@H]1[C@@H](C(=O)OCS(C)(=O)=O)NN[C@@H]1N

23
C8H13BrS
H -0.2033 -1.4532 0.5826
C -0.3166 -0.8118 -0.2930
H 0.2983 -3.1364 -1.9699
C -0.0167 3.7712 1.2943
H 1.0054 0.0205 -1.8346
C -0.7050 -3.2309 -1.5609
C -0.6866 2.6296 1.4416
H 3.0664 -1.0507 -1.0798
C -0.1033 1.3000 1.1217
H -1.3167 -3.8226 -2.2374
Br 0.0419 0.2790 2.8043
S -1.4940 -1.6200 -1.4216
H -0.4772 4.7232 1.5125
C 1.0056 -0.6238 -0.9608
H 0.9258 1.3955 0.7838
H -1.7125 2.6317 1.7915
H -1.0615 1.1484 -0.7597
H 2.1481 -1.8543 0.3105
H -1.9352 0.3421 0.5416
C -0.9414 0.5160 0.1259
H -0.6663 -3.7228 -0.5911
H 1.0111 3.7774 0.9562
C 2.1338 -1.2081 -0.5576

Structure: C=C[C@@H](Br)C[C@H](C=C)SC

27
C10H14O3
C 1.8731 0.4449 1.9607
H 0.0331 0.8856 -2.7032
H 2.0069 0.1787 3.0082
H 1.7791 1.5279 1.8945
H 2.7756 0.1434 1.4281
O -4.5206 0.0393 0.4347
O -3.7125 -0.8952 -1.4076
H -2.8160 -1.0613 -1.7654
H -0.0569 -2.3253 1.1649
C -0.9874 -0.3875 -0.5462
C 0.8102 -1.7811 1.5407
C 0.3241 0.0886 -0.0283
C 0.6448 -0.2637 1.4096
H 0.9574 -2.0622 2.5829
H 2.0765 1.1585 -0.3891
C 1.1520 0.7970 -0.8240
H -0.2083 0.0353 2.0251
C 1.8555 1.9136 -2.8672
H 1.6783 -2.1102 0.9691
H -2.1168 0.6361 0.9746
O -1.1115 -0.8495 -1.6717
C -2.1751 -0.2800 0.3902
C -3.5809 -0.3522 -0.2000
H 1.7008 2.2117 -3.8931
C 0.9410 1.1918 -2.2060
H -2.1032 -1.0990 1.1118
H 2.7807 2.2148 -2.3933

Structure: C=C/C=C(\C(=O)CC(=O)O)C(C)C